Conformers, computed (isolated molecules, atoms numbered as in the SMILES, hydrogens last, ±0.004 eV)

**O=[N+]([O-])[C@@H]1C[C@@](CCO)([N+](=O)[O-])[C@@H]2OCNC[C@@H]2O1**

conformer: shape | energy above the lowest (eV)
1: O1-N2-C4-C5 -79°; C5-C6-C7-C8 51°; C6-C7-C8-O9 52°; C7-C8-O9-H27 66°; C5-C6-N10-O11 11°; N2 on C4 equatorial; C7 on C6 equatorial; N10 on C6 axial; O14 on C13 axial; C17 on C18 equatorial; C6 on C13 equatorial; O19 on C18 axial | 0.000
2: O1-N2-C4-C5 -79°; C5-C6-C7-C8 168°; C6-C7-C8-O9 68°; C7-C8-O9-H27 -177°; C5-C6-N10-O11 139°; N2 on C4 equatorial; C7 on C6 equatorial; N10 on C6 axial; O14 on C13 axial; C17 on C18 equatorial; C6 on C13 equatorial; O19 on C18 axial | 0.006
3: O1-N2-C4-C5 102°; C5-C6-C7-C8 47°; C6-C7-C8-O9 57°; C7-C8-O9-H27 -178°; C5-C6-N10-O11 4°; N2 on C4 equatorial; C7 on C6 equatorial; N10 on C6 axial; O14 on C13 axial; C17 on C18 equatorial; C6 on C13 equatorial; O19 on C18 axial | 0.010
4: O1-N2-C4-C5 98°; C5-C6-C7-C8 -57°; C6-C7-C8-O9 -81°; C7-C8-O9-H27 64°; C5-C6-N10-O11 160°; N2 on C4 equatorial; C7 on C6 equatorial; N10 on C6 axial; O14 on C13 axial; C17 on C18 equatorial; C6 on C13 equatorial; O19 on C18 axial; hydrogen bond O9-H···O14 1.85 Å | 0.023
5: O1-N2-C4-C5 101°; C5-C6-C7-C8 64°; C6-C7-C8-O9 -180°; C7-C8-O9-H27 -178°; C5-C6-N10-O11 -12°; N2 on C4 equatorial; C7 on C6 equatorial; N10 on C6 axial; O14 on C13 axial; C17 on C18 equatorial; C6 on C13 equatorial; O19 on C18 axial | 0.039

**O=[N+]([O-])[C@@H]1C[C@@](CCO)([N+](=O)[O-])[C@@H]2OCNC[C@H]2O1**

1: O1-N2-C4-C5 113°; C5-C6-C7-C8 42°; C6-C7-C8-O9 44°; C7-C8-O9-H27 55°; C5-C6-N10-O11 46°; N2 on C4 axial; C7 on C6 axial; N10 on C6 equatorial; O14 on C13 equatorial; C17 on C18 equatorial; C6 on C13 equatorial; O19 on C18 equatorial; hydrogen bond O9-H···O12 2.18 Å | 0.000
2: O1-N2-C4-C5 -57°; C5-C6-C7-C8 66°; C6-C7-C8-O9 -56°; C7-C8-O9-H27 -65°; C5-C6-N10-O11 35°; N2 on C4 axial; C7 on C6 axial; N10 on C6 equatorial; O14 on C13 equatorial; C17 on C18 equatorial; C6 on C13 equatorial; O19 on C18 equatorial; hydrogen bond O9-H···O1 2.21 Å | 0.034
3: O1-N2-C4-C5 -56°; C5-C6-C7-C8 -172°; C6-C7-C8-O9 93°; C7-C8-O9-H27 -178°; C5-C6-N10-O11 59°; N2 on C4 axial; C7 on C6 axial; N10 on C6 equatorial; O14 on C13 equatorial; C17 on C18 equatorial; C6 on C13 equatorial; O19 on C18 equatorial | 0.122
4: O1-N2-C4-C5 96°; C5-C6-C7-C8 165°; C6-C7-C8-O9 -82°; C7-C8-O9-H27 93°; C5-C6-N10-O11 162°; hydrogen bond O9-H···O11 2.17 Å | 0.343
5: O1-N2-C4-C5 92°; C5-C6-C7-C8 -69°; C6-C7-C8-O9 70°; C7-C8-O9-H27 179°; C5-C6-N10-O11 53° | 0.353

**O=[N+]([O-])[C@@H]1C[C@@](CCO)([N+](=O)[O-])[C@H]2OCNC[C@H]2O1**

1: O1-N2-C4-C5 95°; C5-C6-C7-C8 57°; C6-C7-C8-O9 -75°; C7-C8-O9-H27 -178°; C5-C6-N10-O11 -154° | 0.000
2: O1-N2-C4-C5 -75°; C5-C6-C7-C8 -167°; C6-C7-C8-O9 95°; C7-C8-O9-H27 -180°; C5-C6-N10-O11 38° | 0.062
3: O1-N2-C4-C5 104°; C5-C6-C7-C8 -176°; C6-C7-C8-O9 141°; C7-C8-O9-H27 81°; C5-C6-N10-O11 34° | 0.122
4: O1-N2-C4-C5 101°; C5-C6-C7-C8 -76°; C6-C7-C8-O9 62°; C7-C8-O9-H27 177°; C5-C6-N10-O11 175° | 0.197
5: O1-N2-C4-C5 73°; C5-C6-C7-C8 62°; C6-C7-C8-O9 -69°; C7-C8-O9-H27 -179°; C5-C6-N10-O11 30°; N2 on C4 equatorial; C7 on C6 equatorial; N10 on C6 axial; O14 on C13 equatorial; C17 on C18 axial; C6 on C13 axial; O19 on C18 equatorial | 0.274